# Heats of reaction (calculated, isolated molecules, 298.15 K, machine-learned potential, ±0.8 kcal/mol)

reaction	type	heat of reaction (kcal/mol)	Gibbs energy of reaction (kcal/mol)
C#Cc1cccc(S(=O)(=O)NCC=O)c1 + OO (hydrogen peroxide) ⇌ C#Cc1cccc(S(=O)(=O)NCC(=O)O)c1 + O (water)	oxidation of the C(=O)-H group with hydrogen peroxide	-86.9	-85.4
C#Cc1cccc(S(=O)(=O)NCC=O)c1 + ClCl (chlorine) ⇌ C#Cc1ccc(Cl)c(S(=O)(=O)NCC=O)c1 + Cl (hydrogen chloride)	chlorination of the aromatic ring	-26.2	-25.4
C#Cc1cccc(S(=O)(=O)NCC=O)c1 + CN (methylamine) ⇌ C#Cc1cccc(S(=O)(=O)NCC=NC)c1 + O (water)	imine formation with methylamine	-7.2	-5.4
C#Cc1cccc(S(=O)(=O)NCC=O)c1 + O[N+](=O)[O-] (nitric acid) ⇌ C#Cc1cc(S(=O)(=O)NCC=O)ccc1[N+](=O)[O-] + O (water)	nitration of the aromatic ring with nitric acid	-22.9	-21.6
C#Cc1cccc(S(=O)(=O)NCCO)c1 + [H][H] (hydrogen) ⇌ C=Cc1cccc(S(=O)(=O)NCCO)c1	hydrogenation of the C#C bond to C=C	-41.6	-32.9
C#Cc1cccc(S(=O)(=O)NCCO)c1 + C (methane) ⇌ C#Cc1cccc(S(=O)(=O)NCC)c1 + CO (methanol)	exchange of groups with methane	6.8	3.7
C#Cc1cccc(S(=O)(=O)NCCO)c1 + O[N+](=O)[O-] (nitric acid) ⇌ C#Cc1cccc(S(=O)(=O)NCCO)c1[N+](=O)[O-] + O (water)	nitration of the aromatic ring with nitric acid	-22.4	-20.7
C#Cc1cccc(S(=O)(=O)NCCO)c1 + ClCl (chlorine) ⇌ C#Cc1cccc(S(=O)(=O)NCCO)c1Cl + Cl (hydrogen chloride)	chlorination of the aromatic ring	-25.2	-25.0
C#Cc1cccc(S(=O)(=O)NCCl)c1 + [H][H] (hydrogen) ⇌ C=Cc1cccc(S(=O)(=O)NCCl)c1	hydrogenation of the C#C bond to C=C	-41.7	-33.0
C#Cc1cccc(S(=O)(=O)NCCl)c1 + O[N+](=O)[O-] (nitric acid) ⇌ C#Cc1ccc([N+](=O)[O-])c(S(=O)(=O)NCCl)c1 + O (water)	nitration of the aromatic ring with nitric acid	-22.3	-20.1
C#Cc1cccc(S(=O)(=O)NCCl)c1 + ClCl (chlorine) ⇌ C#Cc1cc(S(=O)(=O)NCCl)ccc1Cl + Cl (hydrogen chloride)	chlorination of the aromatic ring	-27.8	-27.1
C#Cc1cccc(S(=O)(=O)NCCl)c1 + C (methane) ⇌ C#C (acetylene) + Cc1cccc(S(=O)(=O)NCCl)c1	exchange of groups with methane	6.9	6.1
C#Cc1cccc(S(=O)(=O)NCF)c1 + O[N+](=O)[O-] (nitric acid) ⇌ C#Cc1cc(S(=O)(=O)NCF)ccc1[N+](=O)[O-] + O (water)	nitration of the aromatic ring with nitric acid	-23.5	-21.9
C#Cc1cccc(S(=O)(=O)NCF)c1 + C (methane) ⇌ C#C (acetylene) + Cc1cccc(S(=O)(=O)NCF)c1	exchange of groups with methane	7.0	6.2
C#Cc1cccc(S(=O)(=O)NCF)c1 + ClCl (chlorine) ⇌ C#Cc1cccc(S(=O)(=O)NC(F)Cl)c1 + Cl (hydrogen chloride)	chlorination of a saturated carbon	-27.8	-26.9
C#Cc1cccc(S(=O)(=O)NCF)c1 + ClCl (chlorine) ⇌ C#Cc1ccc(Cl)c(S(=O)(=O)NCF)c1 + Cl (hydrogen chloride)	chlorination of the aromatic ring	-26.5	-25.6
C#Cc1cccc(S(=O)(=O)NCN(C)C)c1 + O[N+](=O)[O-] (nitric acid) ⇌ C#Cc1ccc([N+](=O)[O-])c(S(=O)(=O)NCN(C)C)c1 + O (water)	nitration of the aromatic ring with nitric acid	-24.3	-22.3
C#Cc1cccc(S(=O)(=O)NCN(C)C)c1 + ClCl (chlorine) ⇌ C#Cc1cc(S(=O)(=O)NCN(C)C)ccc1Cl + Cl (hydrogen chloride)	chlorination of the aromatic ring	-27.8	-27.2
C#Cc1cccc(S(=O)(=O)NCN(C)C)c1 + C (methane) ⇌ C#C (acetylene) + Cc1cccc(S(=O)(=O)NCN(C)C)c1	exchange of groups with methane	7.1	6.4
C#Cc1cccc(S(=O)(=O)NCN(C)C)c1 + [H][H] (hydrogen) ⇌ C=Cc1cccc(S(=O)(=O)NCN(C)C)c1	hydrogenation of the C#C bond to C=C	-41.6	-32.8
C#Cc1cccc(S(=O)(=O)NCN)c1 + [H][H] (hydrogen) ⇌ C=Cc1cccc(S(=O)(=O)NCN)c1	hydrogenation of the C#C bond to C=C	-41.6	-32.9
C#Cc1cccc(S(=O)(=O)NCN)c1 + C (methane) ⇌ C#C (acetylene) + Cc1cccc(S(=O)(=O)NCN)c1	exchange of groups with methane	5.7	5.4
C#Cc1cccc(S(=O)(=O)NCN)c1 + O[N+](=O)[O-] (nitric acid) ⇌ C#Cc1ccc([N+](=O)[O-])c(S(=O)(=O)NCN)c1 + O (water)	nitration of the aromatic ring with nitric acid	-24.3	-22.6
C#Cc1cccc(S(=O)(=O)NCN)c1 + O[N+](=O)[O-] (nitric acid) ⇌ C#Cc1cc(S(=O)(=O)NCN)ccc1[N+](=O)[O-] + O (water)	nitration of the aromatic ring with nitric acid	-23.6	-22.1
C#Cc1cccc(S(=O)(=O)NCO)c1 + C (methane) ⇌ C#C (acetylene) + Cc1cccc(S(=O)(=O)NCO)c1	exchange of groups with methane	7.0	6.2
C#Cc1cccc(S(=O)(=O)NCO)c1 + [H][H] (hydrogen) ⇌ C=Cc1cccc(S(=O)(=O)NCO)c1	hydrogenation of the C#C bond to C=C	-41.5	-32.8
C#Cc1cccc(S(=O)(=O)NCO)c1 + O[N+](=O)[O-] (nitric acid) ⇌ C#Cc1cccc(S(=O)(=O)NCO)c1[N+](=O)[O-] + O (water)	nitration of the aromatic ring with nitric acid	-21.0	-18.9
C#Cc1cccc(S(=O)(=O)NCO)c1 + ClCl (chlorine) ⇌ C#Cc1cccc(S(=O)(=O)NCO)c1Cl + Cl (hydrogen chloride)	chlorination of the aromatic ring	-24.8	-24.1
C#Cc1cccc(S(=O)(=O)NCS)c1 + ClCl (chlorine) ⇌ C#Cc1ccc(Cl)c(S(=O)(=O)NCS)c1 + Cl (hydrogen chloride)	chlorination of the aromatic ring	-26.4	-25.6
C#Cc1cccc(S(=O)(=O)NCS)c1 + [H][H] (hydrogen) ⇌ C=Cc1cccc(S(=O)(=O)NCS)c1	hydrogenation of the C#C bond to C=C	-41.6	-32.9
C#Cc1cccc(S(=O)(=O)NCS)c1 + O[N+](=O)[O-] (nitric acid) ⇌ C#Cc1ccc([N+](=O)[O-])c(S(=O)(=O)NCS)c1 + O (water)	nitration of the aromatic ring with nitric acid	-23.7	-21.9
C#Cc1cccc(S(=O)(=O)NCS)c1 + C (methane) ⇌ C#C (acetylene) + Cc1cccc(S(=O)(=O)NCS)c1	exchange of groups with methane	6.3	5.9